Conformers, calculated (isolated molecules, atoms numbered as in the SMILES, hydrogens last, from a machine-learned potential, ±0.4 kJ/mol)

**CCO/C=C/[C@@H]1C[C@@H]([C@H](/C=N/O)c2nnno2)O[C@@H]1CNN**

| conformer | shape | energy above the lowest (kJ/mol) |
| --- | --- | --- |
| 1 | C1-C2-O3-C4 79°; C2-O3-C4-C5 0°; C4-C5-C6-C7 -128°; C7-C8-C9-C10 174°; C8-C9-C10-N11 112° | 0.0 |
| 2 | C1-C2-O3-C4 180°; C2-O3-C4-C5 0°; C4-C5-C6-C7 -125°; C7-C8-C9-C10 175°; C8-C9-C10-N11 113° | 5.4 |
| 3 | C1-C2-O3-C4 -179°; C2-O3-C4-C5 0°; C4-C5-C6-C7 -122°; C7-C8-C9-C10 -65°; C8-C9-C10-N11 112° | 8.5 |
| 4 | C1-C2-O3-C4 75°; C2-O3-C4-C5 -154°; C4-C5-C6-C7 -7°; C7-C8-C9-C10 177°; C8-C9-C10-N11 117° | 11.7 |
| 5 | C1-C2-O3-C4 180°; C2-O3-C4-C5 1°; C4-C5-C6-C7 -123°; C7-C8-C9-C10 -61°; C8-C9-C10-N11 -118° | 15.5 |

**CCO/C=C/[C@@H]1C[C@@H]([C@H](/C=N\O)c2nnno2)O[C@@H]1CNN**

| conformer | shape | energy above the lowest (kJ/mol) |
| --- | --- | --- |
| 1 | C1-C2-O3-C4 82°; C2-O3-C4-C5 -1°; C4-C5-C6-C7 -123°; C7-C8-C9-C10 -69°; C8-C9-C10-N11 100° | 0.0 |
| 2 | C1-C2-O3-C4 177°; C2-O3-C4-C5 2°; C4-C5-C6-C7 -119°; C7-C8-C9-C10 -70°; C8-C9-C10-N11 101° | 0.4 |
| 3 | C1-C2-O3-C4 -180°; C2-O3-C4-C5 -1°; C4-C5-C6-C7 11°; C7-C8-C9-C10 -67°; C8-C9-C10-N11 106° | 3.3 |
| 4 | C1-C2-O3-C4 -80°; C2-O3-C4-C5 -2°; C4-C5-C6-C7 -2°; C7-C8-C9-C10 177°; C8-C9-C10-N11 85° | 8.1 |
| 5 | C1-C2-O3-C4 -80°; C2-O3-C4-C5 -1°; C4-C5-C6-C7 -123°; C7-C8-C9-C10 57°; C8-C9-C10-N11 100° | 9.6 |

**CCO/C=C\[C@@H]1C[C@@H]([C@@H](/C=N\O)c2nnno2)O[C@@H]1CNN**

| conformer | shape | energy above the lowest (kJ/mol) |
| --- | --- | --- |
| 1 | C1-C2-O3-C4 -176°; C2-O3-C4-C5 -172°; C4-C5-C6-C7 -127°; C7-C8-C9-C10 54°; C8-C9-C10-N11 -165° | 0.0 |
| 2 | C1-C2-O3-C4 -179°; C2-O3-C4-C5 -168°; C4-C5-C6-C7 -118°; C7-C8-C9-C10 -57°; C8-C9-C10-N11 -80° | 0.7 |
| 3 | C1-C2-O3-C4 -178°; C2-O3-C4-C5 -178°; C4-C5-C6-C7 17°; C7-C8-C9-C10 -59°; C8-C9-C10-N11 -81° | 0.8 |
| 4 | C1-C2-O3-C4 77°; C2-O3-C4-C5 -167°; C4-C5-C6-C7 -122°; C7-C8-C9-C10 165°; C8-C9-C10-N11 79° | 7.6 |
| 5 | C1-C2-O3-C4 177°; C2-O3-C4-C5 162°; C4-C5-C6-C7 -112°; C7-C8-C9-C10 52°; C8-C9-C10-N11 -104° | 9.5 |